Computed bond dissociation enthalpy by substituent (isolated molecules, 298.15 K, from a machine-learned potential, ±2 kJ/mol):

substituent,molecule,product,bond dissociation enthalpy (kJ/mol)
bromo,CC(CBr)CN(C)C,[CH3] + CN(C)C[CH]CBr,358.9
tert-butyl,CC(CN(C)C)CC(C)(C)C,[CH3] + CN(C)C[CH]CC(C)(C)C,359.9
hydroxymethyl,CC(CCO)CN(C)C,[CH3] + CN(C)C[CH]CCO,363.5
methylthio,CSCC(C)CN(C)C,CSC[CH]CN(C)C + [CH3],364.0
benzyl,CC(CCc1ccccc1)CN(C)C,[CH3] + CN(C)C[CH]CCc1ccccc1,364.4
carboxy,CC(CC(=O)O)CN(C)C,[CH3] + CN(C)C[CH]CC(=O)O,364.6
isopropyl,CC(C)CC(C)CN(C)C,CC(C)C[CH]CN(C)C + [CH3],364.9
methylsulfonyl,CC(CN(C)C)CS(C)(=O)=O,[CH3] + CN(C)C[CH]CS(C)(=O)=O,366.2
aminomethyl,CC(CCN)CN(C)C,[CH3] + CN(C)C[CH]CCN,366.6
ethyl,CCCC(C)CN(C)C,CCC[CH]CN(C)C + [CH3],366.9
methyl,CCC(C)CN(C)C,CC[CH]CN(C)C + [CH3],366.9
cyclopropyl,CC(CC1CC1)CN(C)C,[CH3] + CN(C)C[CH]CC1CC1,367.0
chloro,CC(CCl)CN(C)C,[CH3] + CN(C)C[CH]CCl,367.0
carbamoyl,CC(CC(N)=O)CN(C)C,[CH3] + CN(C)C[CH]CC(N)=O,367.2
mercapto,CC(CS)CN(C)C,[CH3] + CN(C)C[CH]CS,367.2
dimethylamino,CC(CN(C)C)CN(C)C,[CH3] + CN(C)C[CH]CN(C)C,368.2
trifluoromethyl,CC(CN(C)C)CC(F)(F)F,[CH3] + CN(C)C[CH]CC(F)(F)F,368.6
H,CC(C)CN(C)C,[CH3] + C[CH]CN(C)C,368.7
phenyl,CC(Cc1ccccc1)CN(C)C,[CH3] + CN(C)C[CH]Cc1ccccc1,370.1
formyl,CC(CC=O)CN(C)C,[CH3] + CN(C)C[CH]CC=O,371.0
vinyl,C=CCC(C)CN(C)C,C=CC[CH]CN(C)C + [CH3],371.1
acetamido,CC(=O)NCC(C)CN(C)C,CC(=O)NC[CH]CN(C)C + [CH3],372.8
methoxy,COCC(C)CN(C)C,COC[CH]CN(C)C + [CH3],373.2
amino,CC(CN)CN(C)C,[CH3] + CN(C)C[CH]CN,373.6
acetyl,CC(=O)CC(C)CN(C)C,CC(=O)C[CH]CN(C)C + [CH3],373.9
nitro,CC(CN(C)C)C[N+](=O)[O-],[CH3] + CN(C)C[CH]C[N+](=O)[O-],374.5
ethynyl,C#CCC(C)CN(C)C,C#CC[CH]CN(C)C + [CH3],374.7
fluoro,CC(CF)CN(C)C,[CH3] + CN(C)C[CH]CF,375.2
hydroxy,CC(CO)CN(C)C,[CH3] + CN(C)C[CH]CO,375.3
acetoxy,CC(=O)OCC(C)CN(C)C,CC(=O)OC[CH]CN(C)C + [CH3],376.0
methoxycarbonyl,COC(=O)CC(C)CN(C)C,COC(=O)C[CH]CN(C)C + [CH3],376.0
cyano,CC(CC#N)CN(C)C,[CH3] + CN(C)C[CH]CC#N,378.7

substituent,molecule,product,bond dissociation enthalpy (kJ/mol)
nitro,NC(O)C(=O)OC[N+](=O)[O-],N[C](O)C(=O)OC[N+](=O)[O-] + [H],316.4
fluoro,NC(O)C(=O)OCF,N[C](O)C(=O)OCF + [H],319.2
chloro,NC(O)C(=O)OCCl,N[C](O)C(=O)OCCl + [H],320.4
hydroxy,NC(O)C(=O)OCO,N[C](O)C(=O)OCO + [H],320.7
trifluoromethyl,NC(O)C(=O)OCC(F)(F)F,N[C](O)C(=O)OCC(F)(F)F + [H],321.4
mercapto,NC(O)C(=O)OCS,N[C](O)C(=O)OCS + [H],322.3
methylsulfonyl,CS(=O)(=O)COC(=O)C(N)O,CS(=O)(=O)COC(=O)[C](N)O + [H],326.0
carboxy,NC(O)C(=O)OCC(=O)O,N[C](O)C(=O)OCC(=O)O + [H],326.3
vinyl,C=CCOC(=O)C(N)O,C=CCOC(=O)[C](N)O + [H],326.9
methoxycarbonyl,COC(=O)COC(=O)C(N)O,COC(=O)COC(=O)[C](N)O + [H],327.3
formyl,NC(O)C(=O)OCC=O,N[C](O)C(=O)OCC=O + [H],327.3
H,COC(=O)C(N)O,COC(=O)[C](N)O + [H],327.7
methyl,CCOC(=O)C(N)O,CCOC(=O)[C](N)O + [H],328.1
benzyl,NC(O)C(=O)OCCc1ccccc1,N[C](O)C(=O)OCCc1ccccc1 + [H],328.4
ethynyl,C#CCOC(=O)C(N)O,C#CCOC(=O)[C](N)O + [H],328.5
phenyl,NC(O)C(=O)OCc1ccccc1,N[C](O)C(=O)OCc1ccccc1 + [H],328.7
ethyl,CCCOC(=O)C(N)O,CCCOC(=O)[C](N)O + [H],328.9
amino,NCOC(=O)C(N)O,NCOC(=O)[C](N)O + [H],328.9
bromo,NC(O)C(=O)OCBr,N[C](O)C(=O)OCBr + [H],329.2
hydroxymethyl,NC(O)C(=O)OCCO,N[C](O)C(=O)OCCO + [H],329.3
acetyl,CC(=O)COC(=O)C(N)O,CC(=O)COC(=O)[C](N)O + [H],329.4
tert-butyl,CC(C)(C)COC(=O)C(N)O,CC(C)(C)COC(=O)[C](N)O + [H],329.4
acetoxy,CC(=O)OCOC(=O)C(N)O,CC(=O)OCOC(=O)[C](N)O + [H],330.4
methoxy,COCOC(=O)C(N)O,COCOC(=O)[C](N)O + [H],330.7
methylthio,CSCOC(=O)C(N)O,CSCOC(=O)[C](N)O + [H],331.4
cyclopropyl,NC(O)C(=O)OCC1CC1,N[C](O)C(=O)OCC1CC1 + [H],331.4
aminomethyl,NCCOC(=O)C(N)O,NCCOC(=O)[C](N)O + [H],331.5
dimethylamino,CN(C)COC(=O)C(N)O,CN(C)COC(=O)[C](N)O + [H],331.9
isopropyl,CC(C)COC(=O)C(N)O,CC(C)COC(=O)[C](N)O + [H],332.7
carbamoyl,NC(=O)COC(=O)C(N)O,N[C](O)C(=O)OCC(N)=O + [H],334.7
acetamido,CC(=O)NCOC(=O)C(N)O,CC(=O)NCOC(=O)[C](N)O + [H],336.4
cyano,N#CCOC(=O)C(N)O,N#CCOC(=O)[C](N)O + [H],345.4